## Geometry and vibrations of NC(=O)CCCC=O, C5H9NO2 (calculated, gas phase, Å, at the energy minimum)

Vibrational wavenumbers, cm⁻¹: 59, 98, 116, 162, 194, 299, 395, 439, 482, 516, 549, 621, 744, 777, 843, 876, 937, 967, 1034, 1072, 1106, 1138, 1196, 1211, 1284, 1322, 1355, 1377, 1419, 1425, 1488, 1495, 1500, 1647, 1761, 1768, 2939, 3048, 3060, 3068, 3104, 3123, 3127, 3556, 3698
Zero-point energy: 89.2 kcal/mol
Entropy at 298.15 K (vibrations below 60 cm^-1 counted as 60): 382.8 J/(mol K)
Rotational constants (GHz): 3.280, 1.492, 1.193

17
C5H9NO2
H -1.9139 0.3936 -1.0268
C -0.8246 0.3671 -0.9600
H -0.7830 0.7803 1.1702
C -0.3433 -1.0923 -0.9058
N 1.7215 0.4679 1.2407
H -0.7428 2.2111 0.1375
C -0.3761 1.1926 0.2471
H -0.4340 0.8253 -1.8677
O 1.7695 2.0116 -0.4165
H 1.2028 -0.3010 1.6334
H -0.6709 -1.6158 -1.8042
H 0.7438 -1.1280 -0.8510
C 1.1361 1.2735 0.3158
H -1.9362 -2.1851 0.1924
O -0.3558 -1.8394 1.3720
C -0.9175 -1.7731 0.3003
H 2.7244 0.4118 1.2227